Computed bond strengths of CC(C)C[N+](=O)[O-] (gas phase, 298.15 K, machine-learned potential, ±0.019 eV):

bond: radicals formed | bond dissociation enthalpy (eV)
- C-H: [CH2]C(C)C[N+](=O)[O-] + hydrogen atom, [H] | 4.430
- C-H: CC(C)[CH][N+](=O)[O-] + hydrogen atom, [H] | 4.214
- C-H: C[C](C)C[N+](=O)[O-] + hydrogen atom, [H] | 4.179
- C-C: isopropyl radical, C[CH]C + [CH2][N+](=O)[O-] | 3.892
- C-C: methyl radical, [CH3] + C[CH]C[N+](=O)[O-] | 3.857
- C-N: [CH2]C(C)C + O=[N+][O-] | 2.722